Isomers (computed, isolated molecules, 298.15 K)

C12H14O4 (±0.3 kcal/mol):

isomer,enthalpy above the lowest of these (kcal/mol)
C=C[C@@H](OC/C=C\C(=O)OC)c1ccco1,0.9
C=C[C@@H](OC/C=C/C(=O)OC)c1ccco1,0.0

C9H19N (±0.2 kcal/mol):

isomer,enthalpy above the lowest of these (kcal/mol)
CC(C)C/C=C\CN(C)C,1.3
CC(C)C/C=C/CN(C)C,0.0

C9H12O2 (±0.5 kcal/mol):

isomer,enthalpy above the lowest of these (kcal/mol)
C#CCC(=C)CO/C=C\OC,100.4
C#CC/C=C\OCC(=C)CO,89.2
C=C/C=C(/OC)C(=O)C1CC1,61.4
C=C[C@@H](O/C=C/C=O)C(=C)C,57.1
C=CCC(=O)/C=C/[C@@H](O)C=C,53.5
C=CC/C=C/C(=O)OCC=C,43.7
C=C/C=C/C(=O)OCCC=C,38.5
C=C(C)/C=C/C(=O)CC(C)=O,27.4
COc1ccc(CCO)cc1,19.3
COc1ccc([C@@H](C)O)cc1,17.0
CC[C@@H](O)Oc1ccccc1,9.1
Cc1ccc(CC(O)O)cc1,0.0